**Conformers (calculated, isolated molecules, atoms numbered as in the SMILES, hydrogens last, from a machine-learned potential, ±0.1 kcal/mol)**

COC(=O)[C@H]1CCNC[C@@H]1[C@H](C)c1ccccc1:

conformer	shape	relative energy (kcal/mol)
1	C1-O2-C3-O4 3°; O2-C3-C5-C6 -60°; C9-C10-C11-C12 -76°; C10-C11-C13-C14 -65°; C3 on C5 equatorial; C11 on C10 equatorial	0.00
2	C1-O2-C3-O4 -1°; O2-C3-C5-C6 98°; C9-C10-C11-C12 -175°; C10-C11-C13-C14 62°; C3 on C5 equatorial; C11 on C10 equatorial	0.05
3	C1-O2-C3-O4 1°; O2-C3-C5-C6 -80°; C9-C10-C11-C12 -177°; C10-C11-C13-C14 -119°; C3 on C5 equatorial; C11 on C10 equatorial	0.63
4	C1-O2-C3-O4 -1°; O2-C3-C5-C6 120°; C9-C10-C11-C12 -73°; C10-C11-C13-C14 -63°; C3 on C5 equatorial; C11 on C10 equatorial	0.79

COC(=O)[C@H]1CCNOCC1:

conformer	shape	relative energy (kcal/mol)
1	C1-O2-C3-O4 2°; O2-C3-C5-C6 25°	0.00
2	C1-O2-C3-O4 -1°; O2-C3-C5-C6 167°	0.40
3	C1-O2-C3-O4 0°; O2-C3-C5-C6 -67°	1.08
4	C1-O2-C3-O4 2°; O2-C3-C5-C6 77°	1.52
5	C1-O2-C3-O4 0°; O2-C3-C5-C6 -59°	2.19

COC(=O)[C@H]1CCOC[C@H](N)O1:

conformer	shape	relative energy (kcal/mol)
1	C1-O2-C3-O4 0°; O2-C3-C5-C6 61°; C9-C10-N11-H24 179°	0.00
2	C1-O2-C3-O4 0°; O2-C3-C5-C6 -117°; C9-C10-N11-H24 -178°	1.14
3	C1-O2-C3-O4 -2°; O2-C3-C5-C6 -177°; C9-C10-N11-H24 -172°	2.11
4	C1-O2-C3-O4 -2°; O2-C3-C5-C6 178°; C9-C10-N11-H24 -170°	2.94
5	C1-O2-C3-O4 -1°; O2-C3-C5-C6 55°; C9-C10-N11-H24 -173°	3.72